**Bond strengths (computed, gas phase, 298.15 K, some bonds left out, ±0.02 eV)**

C#CCOOC(C)=O

bond  radicals formed                         bond dissociation enthalpy (eV)
C-H   [C]#CCOOC(C)=O + [H] (hydrogen atom)    5.790
C-H   C#CCOOC([CH2])=O + [H] (hydrogen atom)  4.317
C-O   C#CCO[O] + C[C]=O (acetyl radical)      3.393
C-O   C#C[CH2] + CC(=O)O[O]                   2.656
O-O   C#CC[O] + CC([O])=O                     1.573

CC(=O)OCOOC(C)=O

bond  radicals formed                             bond dissociation enthalpy (eV)
C-H   [CH2]C(=O)OOCOC(C)=O + [H] (hydrogen atom)  4.319
C-H   [CH2]C(=O)OCOOC(C)=O + [H] (hydrogen atom)  4.298
C-O   C[C]=O (acetyl radical) + CC(=O)OOC[O]      4.278
C-C   [CH3] (methyl radical) + CC(=O)OOCO[C]=O    4.153
C-O   CC(=O)OCO[O] + C[C]=O (acetyl radical)      3.538
C-O   [CH2]OC(C)=O + CC(=O)O[O]                   3.440
O-O   CC(=O)OC[O] + CC([O])=O                     1.534

CC(=O)OOCB(O)O

bond  radicals formed                           bond dissociation enthalpy (eV)
B-O   CC(=O)OOC[B]O + [OH] (hydroxyl radical)   6.481
O-H   CC(=O)OOCB([O])O + [H] (hydrogen atom)    5.041
C-H   [CH2]C(=O)OOCB(O)O + [H] (hydrogen atom)  4.292
C-O   C[C]=O (acetyl radical) + [O]OCB(O)O      3.449
C-O   CC(=O)O[O] + [CH2]B(O)O                   3.129
O-O   CC([O])=O + [O]CB(O)O                     1.513